# Isomers of C9H10ClNO (calculated, isolated molecules, 298.15 K, ±0.2 kcal/mol)

| isomer | relative enthalpy (kcal/mol) |
| --- | --- |
| O/C(=C\CCl)Cc1ccncc1 | 0.0 |
| O/C(=C/CCl)Cc1ccncc1 | 1.6 |